## Enthalpies of isomers, calculated (gas phase, 298.15 K)

### C2H9OPSSi (±1.2 kJ/mol)

isomer: enthalpy above the lowest of these (kJ/mol)
C[S@](=O)[P@@H]C[SiH3]: 0.0
C[S@](=O)C[P@@H][SiH3]: 18.1

### C8H8N2O4 (±1 kJ/mol)

O=[N+]([O-])/C(COc1ccccc1)=N/O: 0.0
O=[N+]([O-])/C(COc1ccccc1)=N\O: 2.0

### C14H18N4S (±3 kJ/mol)

N#C[C@]12CCCC[C@H](Sc3ncncn3)[C@H]1CCC2: 0.0
c1cc2ncncc2c(SC[C@H]2CCCCNC2)n1: 27.1

### C7H7NO2S (±0.9 kJ/mol)

C#C[C@H](C=C)S/C=C\[N+](=O)[O-]: 0.0
C#C[C@H](C=C)S/C=C/[N+](=O)[O-]: 5.4